**Bonds broken and formed, calculated (gas phase, 298.15 K, bond dissociation enthalpies in kcal/mol, ±0.5 kcal/mol)**

NCc1cnno1 + chlorine (ClCl) -> NC(Cl)c1cnno1 + hydrogen chloride (Cl)
Broken: C-H in NCc1cnno1 78.4, Cl-Cl in chlorine (ClCl) 57.8
Formed: C-Cl in NC(Cl)c1cnno1 64.0, H-Cl in hydrogen chloride (Cl) 103.0
ΔH = 136.2 - 167.0 = -30.8 kcal/mol